A distorted molecule, calculated positions (Å) and forces (kJ/mol/Å, ±0.9). Atoms in the order of the SMILES, hydrogens last

## C[Si](C)(C)C/C(O)=C/O

Energy above the relaxed shape: 105.0 kJ/mol

Positions:
C1 1.007 -0.792 -2.530
Si2 0.579 -0.682 -0.685
C3 1.966 0.332 0.275
C4 0.391 -2.369 0.018
C5 -1.082 0.286 -0.623
C6 -1.361 0.774 0.857
O7 -1.485 -0.217 1.828
C8 -1.380 2.103 1.239
O9 -1.514 2.360 2.559
H10 1.970 -1.327 -2.574
H11 0.170 -1.351 -3.043
H12 1.179 0.149 -3.029
H13 2.888 -0.185 0.179
H14 1.679 0.357 1.218
H15 2.024 1.288 -0.163
H16 -0.013 -2.291 1.085
H17 -0.413 -2.935 -0.524
H18 1.261 -2.945 -0.084
H19 -1.034 1.191 -1.177
H20 -1.862 -0.298 -0.916
H21 -1.660 0.298 2.589
H22 -1.284 2.922 0.516
H23 -2.272 3.024 2.659

Forces:
C1 -33.6 -97.2 45.4
Si2 50.3 165.8 -39.4
C3 -95.7 -184.3 -445.3
C4 -283.1 8.9 89.5
C5 226.6 125.4 402.8
C6 39.8 91.5 -103.1
O7 28.3 18.1 -212.3
C8 9.3 -241.2 -223.6
O9 -183.9 201.2 138.6
H10 -44.5 -18.6 -32.7
H11 109.4 44.3 32.2
H12 -18.9 40.3 -4.4
H13 88.0 -37.6 -9.0
H14 -111.6 38.8 434.5
H15 17.0 117.1 -33.4
H16 90.8 -20.9 -123.9
H17 57.2 51.6 26.0
H18 129.1 -77.3 27.2
H19 9.2 60.7 -78.6
H20 -218.8 -159.0 -97.2
H21 -29.3 52.3 165.3
H22 -1.3 -39.0 41.0
H23 165.9 -140.7 0.5